**Conformers (computed, gas phase, atoms numbered as in the SMILES, hydrogens last, ±0.1 kcal/mol)**

**CP(C)C[C@H](O)[C@H](O)c1ccc(Cl)cc1**

| conformer | shape | energy above the lowest (kcal/mol) |
| --- | --- | --- |
| 1 | C1-P2-C4-C5 -84°; P2-C4-C5-O6 -60°; C4-C5-O6-H25 43°; C4-C5-C7-O8 62°; C5-C7-O8-H27 48°; hydrogen bond O8-H···O6 2.21 Å | 0.00 |
| 2 | C1-P2-C4-C5 -94°; P2-C4-C5-O6 63°; C4-C5-O6-H25 -102°; C4-C5-C7-O8 79°; C5-C7-O8-H27 -59°; hydrogen bond O6-H···O8 2.09 Å | 1.24 |
| 3 | C1-P2-C4-C5 179°; P2-C4-C5-O6 -175°; C4-C5-O6-H25 -176°; C4-C5-C7-O8 174°; C5-C7-O8-H27 -172°; hydrogen bond O6-H···O8 2.19 Å | 1.47 |
| 4 | C1-P2-C4-C5 -86°; P2-C4-C5-O6 -62°; C4-C5-O6-H25 50°; C4-C5-C7-O8 176°; C5-C7-O8-H27 -39°; hydrogen bond O8-H···O6 2.12 Å | 2.14 |

**CP(C)C[C@H](O)[C@@H](O)c1ccc(Cl)cc1**

| conformer | shape | energy above the lowest (kcal/mol) |
| --- | --- | --- |
| 1 | C1-P2-C4-C5 -83°; P2-C4-C5-O6 -62°; C4-C5-O6-H25 50°; C4-C5-C7-O8 176°; C5-C7-O8-H27 -44°; hydrogen bond O8-H···O6 2.13 Å | 0.00 |
| 2 | C1-P2-C4-C5 -91°; P2-C4-C5-O6 63°; C4-C5-O6-H25 -103°; C4-C5-C7-O8 83°; C5-C7-O8-H27 -66°; hydrogen bond O6-H···O8 2.06 Å | 1.87 |
| 3 | C1-P2-C4-C5 83°; P2-C4-C5-O6 -166°; C4-C5-O6-H25 172°; C4-C5-C7-O8 65°; C5-C7-O8-H27 36°; hydrogen bond O8-H···O6 2.18 Å | 1.88 |
| 4 | C1-P2-C4-C5 -105°; P2-C4-C5-O6 56°; C4-C5-O6-H25 -61°; C4-C5-C7-O8 -179°; C5-C7-O8-H27 -39°; hydrogen bond O8-H···O6 2.18 Å | 2.18 |
| 5 | C1-P2-C4-C5 176°; P2-C4-C5-O6 -57°; C4-C5-O6-H25 38°; C4-C5-C7-O8 68°; C5-C7-O8-H27 52° | 2.49 |

**CP(C)C[C@H](O)[C@H](O)c1ccncc1**

| conformer | shape | energy above the lowest (kcal/mol) |
| --- | --- | --- |
| 1 | C1-P2-C4-C5 -84°; P2-C4-C5-O6 -60°; C4-C5-O6-H24 43°; C4-C5-C7-O8 62°; C5-C7-O8-H26 48°; hydrogen bond O8-H···O6 2.21 Å | 0.00 |
| 2 | C1-P2-C4-C5 101°; P2-C4-C5-O6 -48°; C4-C5-O6-H24 65°; C4-C5-C7-O8 65°; C5-C7-O8-H26 49°; hydrogen bond O8-H···O6 2.20 Å | 1.81 |
| 3 | C1-P2-C4-C5 -155°; P2-C4-C5-O6 45°; C4-C5-O6-H24 -27°; C4-C5-C7-O8 65°; C5-C7-O8-H26 59° | 2.16 |
| 4 | C1-P2-C4-C5 86°; P2-C4-C5-O6 -65°; C4-C5-O6-H24 -178°; C4-C5-C7-O8 177°; C5-C7-O8-H26 -173° | 2.26 |
| 5 | C1-P2-C4-C5 178°; P2-C4-C5-O6 -178°; C4-C5-O6-H24 63°; C4-C5-C7-O8 177°; C5-C7-O8-H26 -42°; hydrogen bond O8-H···O6 2.14 Å | 3.48 |

**CS(=O)(=O)[C@H](O)[C@H](O)CBr**

| conformer | shape | energy above the lowest (kcal/mol) |
| --- | --- | --- |
| 1 | C1-S2-C5-O6 -44°; S2-C5-O6-H15 -88°; S2-C5-C7-O8 71°; C5-C7-O8-H17 -60°; C5-C7-C9-Br10 -64°; hydrogen bond O6-H···O8 2.13 Å; hydrogen bond O8-H···O3 1.98 Å | 0.00 |
| 2 | C1-S2-C5-O6 -73°; S2-C5-O6-H15 -45°; S2-C5-C7-O8 -70°; C5-C7-O8-H17 58°; C5-C7-C9-Br10 59°; hydrogen bond O6-H···O3 2.22 Å; hydrogen bond O8-H···O4 1.99 Å | 1.33 |
| 3 | C1-S2-C5-O6 -155°; S2-C5-O6-H15 39°; S2-C5-C7-O8 -67°; C5-C7-O8-H17 -179°; C5-C7-C9-Br10 179°; hydrogen bond O6-H···O3 2.12 Å | 1.64 |
| 4 | C1-S2-C5-O6 59°; S2-C5-O6-H15 63°; S2-C5-C7-O8 -63°; C5-C7-O8-H17 41°; C5-C7-C9-Br10 58°; hydrogen bond O8-H···O3 1.97 Å | 1.97 |
| 5 | C1-S2-C5-O6 -65°; S2-C5-O6-H15 -65°; S2-C5-C7-O8 -176°; C5-C7-O8-H17 -63°; C5-C7-C9-Br10 67° | 2.14 |

**CS(=O)(=O)[C@H](O)[C@@H](O)CBr**

| conformer | shape | energy above the lowest (kcal/mol) |
| --- | --- | --- |
| 1 | C1-S2-C5-O6 -49°; S2-C5-O6-H15 -86°; S2-C5-C7-O8 77°; C5-C7-O8-H17 -65°; C5-C7-C9-Br10 68°; hydrogen bond O6-H···O8 2.11 Å; hydrogen bond O8-H···O3 2.03 Å | 0.00 |
| 2 | C1-S2-C5-O6 -46°; S2-C5-O6-H15 -99°; S2-C5-C7-O8 84°; C5-C7-O8-H17 -68°; C5-C7-C9-Br10 -59°; hydrogen bond O6-H···O8 2.05 Å; hydrogen bond O8-H···O3 2.10 Å | 2.53 |
| 3 | C1-S2-C5-O6 -67°; S2-C5-O6-H15 -72°; S2-C5-C7-O8 -73°; C5-C7-O8-H17 56°; C5-C7-C9-Br10 66°; hydrogen bond O8-H···O4 2.01 Å | 2.84 |
| 4 | C1-S2-C5-O6 -48°; S2-C5-O6-H15 -139°; S2-C5-C7-O8 158°; C5-C7-O8-H17 82°; C5-C7-C9-Br10 -68°; hydrogen bond O6-H···O8 2.03 Å | 3.28 |
| 5 | C1-S2-C5-O6 63°; S2-C5-O6-H15 50°; S2-C5-C7-O8 63°; C5-C7-O8-H17 172°; C5-C7-C9-Br10 179° | 3.49 |

**CS(=O)(=O)[C@H](O)[C@@H](O)CCl**

| conformer | shape | energy above the lowest (kcal/mol) |
| --- | --- | --- |
| 1 | C1-S2-C5-O6 -48°; S2-C5-O6-H15 -86°; S2-C5-C7-O8 77°; C5-C7-O8-H17 -65°; C5-C7-C9-Cl10 67°; hydrogen bond O6-H···O8 2.11 Å; hydrogen bond O8-H···O3 2.03 Å | 0.00 |
| 2 | C1-S2-C5-O6 -48°; S2-C5-O6-H15 -88°; S2-C5-C7-O8 80°; C5-C7-O8-H17 -71°; C5-C7-C9-Cl10 176°; hydrogen bond O6-H···O8 2.06 Å; hydrogen bond O8-H···O4 2.10 Å | 1.77 |
| 3 | C1-S2-C5-O6 -46°; S2-C5-O6-H15 -99°; S2-C5-C7-O8 84°; C5-C7-O8-H17 -68°; C5-C7-C9-Cl10 -57°; hydrogen bond O6-H···O8 2.05 Å; hydrogen bond O8-H···O3 2.10 Å | 2.51 |
| 4 | C1-S2-C5-O6 -68°; S2-C5-O6-H15 -73°; S2-C5-C7-O8 -72°; C5-C7-O8-H17 56°; C5-C7-C9-Cl10 64°; hydrogen bond O8-H···O3 2.00 Å | 2.84 |
| 5 | C1-S2-C5-O6 63°; S2-C5-O6-H15 50°; S2-C5-C7-O8 62°; C5-C7-O8-H17 171°; C5-C7-C9-Cl10 179° | 3.58 |